## Geometry and vibrations, calculated (gas phase, Å, at the energy minimum)

### C=C[C@@H]1CN[C@@H](Cl)C[C@H]1S(N)(=O)=O, C7H13ClN2O2S

Frequencies (harmonic, cm-1): 56, 68, 94, 113, 140, 206, 216, 228, 252, 275, 286, 308, 339, 381, 418, 473, 475, 500, 524, 553, 578, 633, 682, 764, 809, 830, 874, 909, 935, 947, 971, 1010, 1022, 1063, 1066, 1083, 1098, 1127, 1159, 1182, 1188, 1201, 1220, 1273, 1294, 1309, 1325, 1330, 1354, 1363, 1378, 1394, 1406, 1466, 1484, 1491, 1500, 1580, 1690, 3026, 3046, 3050, 3060, 3070, 3107, 3128, 3138, 3148, 3238, 3502, 3529, 3648
Zero-point energy: 554 kJ/mol
Entropy at 298.15 K (vibrations below 60 cm^-1 counted as 60): 479.3 J/(mol K)
Rotational constants (GHz): 0.945, 0.438, 0.328

26
C=C[C@@H]1CN[C@@H](Cl)C[C@H]1S(N)(=O)=O
H -2.209 -0.591 -2.233
N 1.496 0.526 2.121
H 2.321 1.749 0.683
Cl 4.013 0.305 1.396
C -1.885 0.340 0.385
H 1.603 -0.420 2.470
H -2.064 1.360 0.059
C 0.458 0.162 -0.585
C 1.914 -0.158 -0.235
H 2.559 0.036 -1.089
C -0.458 -0.041 0.629
C 0.100 0.791 1.799
H 0.004 1.854 1.560
O 0.980 -0.729 -2.984
N -1.362 -0.139 -2.547
H 2.011 -1.213 0.032
S -0.012 -0.875 -1.966
H -0.414 -1.099 0.901
C 2.330 0.693 0.955
C -2.917 -0.480 0.581
H -3.935 -0.149 0.432
H 0.377 1.186 -0.959
H -0.501 0.606 2.688
O -0.345 -2.161 -1.438
H -1.299 -0.047 -3.551
H -2.764 -1.505 0.895

### C=C[C@@H]1CN[C@@](N)(Br)[C@@H]2CCCC[C@H]12, C11H19BrN2

Frequencies (harmonic, cm-1): 68, 86, 116, 146, 170, 192, 213, 250, 254, 272, 285, 329, 337, 385, 423, 443, 466, 487, 498, 553, 570, 631, 696, 743, 773, 791, 805, 836, 855, 863, 911, 921, 935, 949, 975, 1002, 1020, 1030, 1037, 1067, 1069, 1100, 1108, 1125, 1136, 1167, 1186, 1220, 1242, 1258, 1289, 1300, 1312, 1316, 1326, 1335, 1342, 1350, 1363, 1377, 1386, 1392, 1404, 1414, 1424, 1461, 1485, 1490, 1494, 1497, 1501, 1511, 1648, 1690, 2971, 2987, 3014, 3024, 3041, 3047, 3048, 3062, 3074, 3077, 3085, 3096, 3111, 3128, 3154, 3240, 3536, 3537, 3642
Zero-point energy: 771 kJ/mol
Entropy at 298.15 K (vibrations below 60 cm^-1 counted as 60): 479.5 J/(mol K)
Rotational constants (GHz): 0.788, 0.384, 0.292

33
C=C[C@@H]1CN[C@@](N)(Br)[C@@H]2CCCC[C@H]12
H 3.398 3.219 0.486
C -0.352 2.077 -0.383
H -2.442 -0.797 1.147
C 0.938 -1.971 1.295
H -1.670 1.640 -1.888
H -0.677 -0.749 -2.006
H 1.975 -0.079 1.258
N -2.190 0.126 0.831
H 1.181 -2.168 2.341
C -1.827 0.170 -0.523
C 0.695 -0.210 -0.466
C 0.835 1.265 -0.882
C -0.431 -2.546 0.958
C -0.674 -0.769 -0.914
H 1.585 3.476 0.687
C -0.836 -2.233 -0.484
H 1.442 -0.778 -1.036
H 0.787 1.280 -1.980
Br -3.409 -0.397 -1.732
H -0.195 -2.826 -1.142
H -0.431 -3.629 1.092
N -1.630 1.554 -0.881
C 2.173 1.822 -0.496
H -1.158 -2.155 1.672
C 0.990 -0.475 1.010
H -0.277 3.112 -0.714
H -2.937 0.782 1.011
H 0.265 0.044 1.640
H -1.859 -2.560 -0.682
H -0.388 2.081 0.706
H 3.029 1.277 -0.883
H 1.700 -2.476 0.692
C 2.392 2.895 0.264

### C=C[C@@H]1CN[C@](N)([N+](=O)[O-])[C@@H](CCO)OC1, C9H17N3O4

Frequencies (harmonic, cm-1): 33, 45, 59, 62, 80, 119, 169, 172, 199, 243, 259, 268, 297, 311, 334, 346, 350, 382, 417, 446, 460, 489, 506, 513, 565, 600, 655, 673, 736, 785, 820, 838, 863, 899, 904, 934, 944, 950, 970, 985, 1021, 1064, 1079, 1097, 1114, 1131, 1150, 1162, 1176, 1205, 1211, 1245, 1262, 1273, 1286, 1314, 1327, 1349, 1355, 1375, 1381, 1387, 1401, 1405, 1419, 1430, 1458, 1465, 1467, 1499, 1504, 1519, 1527, 1593, 1643, 1693, 2985, 2990, 2998, 3061, 3062, 3070, 3097, 3098, 3106, 3124, 3133, 3147, 3239, 3500, 3564, 3589, 3792
Zero-point energy: 731 kJ/mol
Entropy at 298.15 K (vibrations below 60 cm^-1 counted as 60): 536.2 J/(mol K)
Rotational constants (GHz): 0.603, 0.447, 0.301

33
C=C[C@@H]1CN[C@](N)([N+](=O)[O-])[C@@H](CCO)OC1
H -1.091 0.421 -2.343
C 0.391 -0.639 0.824
H 0.958 -1.448 2.711
N -1.850 0.088 0.132
O -0.406 0.752 2.986
O 3.034 -2.146 0.164
H 2.990 -0.530 1.465
H 0.491 3.007 -1.780
H 0.785 0.356 1.038
N -1.329 0.129 2.489
O 0.590 -0.928 -0.555
H -2.140 1.947 -0.723
H -0.717 1.894 0.299
C -1.119 -0.620 1.128
C -1.301 1.318 -0.430
H 2.353 -1.893 -0.466
O -2.469 0.097 2.928
C 1.158 -1.649 1.659
N -1.637 -1.931 1.385
H -0.067 3.511 -4.088
H -0.937 1.888 -4.248
C -0.375 2.580 -3.634
H -2.812 0.190 0.423
H -1.559 -2.466 0.529
C -0.467 1.020 -1.677
H 0.805 -2.656 1.446
H 1.526 0.881 -0.859
C -0.077 2.292 -2.369
H 1.247 -0.125 -2.284
C 2.656 -1.573 1.404
H 3.187 -2.130 2.174
H -2.618 -1.866 1.631
C 0.799 0.230 -1.358

### C=C[C@@H]1CN[C@@H](OP(C)C)SC[C@@]1(Cl)CC(=O)[C@@H]1CC[C@@H](N)N1, C15H27ClN3O2PS

Frequencies (harmonic, cm-1): 19, 33, 34, 55, 64, 67, 77, 91, 97, 111, 130, 155, 161, 169, 186, 200, 205, 213, 240, 243, 249, 254, 262, 275, 302, 320, 340, 345, 375, 386, 410, 412, 430, 439, 470, 490, 499, 568, 598, 606, 642, 661, 682, 688, 705, 708, 724, 772, 803, 807, 815, 822, 829, 843, 859, 866, 877, 905, 915, 920, 931, 939, 950, 960, 963, 963, 998, 1017, 1024, 1040, 1069, 1074, 1086, 1089, 1109, 1125, 1128, 1154, 1163, 1180, 1200, 1226, 1244, 1254, 1256, 1268, 1283, 1293, 1315, 1321, 1326, 1329, 1330, 1332, 1337, 1351, 1357, 1364, 1371, 1381, 1405, 1417, 1450, 1456, 1458, 1458, 1458, 1468, 1474, 1478, 1488, 1495, 1501, 1510, 1654, 1688, 1763, 3022, 3025, 3028, 3030, 3050, 3055, 3059, 3060, 3063, 3063, 3076, 3110, 3112, 3113, 3119, 3123, 3131, 3132, 3137, 3140, 3147, 3161, 3236, 3489, 3520, 3556, 3583
Zero-point energy: 1103 kJ/mol
Entropy at 298.15 K (vibrations below 60 cm^-1 counted as 60): 712.9 J/(mol K)
Rotational constants (GHz): 0.232, 0.168, 0.116

50
C=C[C@@H]1CN[C@@H](OP(C)C)SC[C@@]1(Cl)CC(=O)[C@@H]1CC[C@@H](N)N1
H 1.766 -3.227 -2.266
C -1.101 1.662 1.071
S -0.949 0.023 0.218
H -2.067 -2.407 -1.045
H 3.651 1.227 -1.137
C 1.941 1.223 0.242
H -2.812 -4.194 -2.201
H -1.387 -4.511 -2.925
H -1.971 -2.039 -3.704
C 0.211 -2.276 -3.479
C -1.179 -1.900 -2.971
H -1.140 1.418 2.137
H -4.170 0.273 1.813
C 1.292 2.231 1.213
O 1.769 -0.212 -2.417
C 4.233 2.227 0.600
N -0.072 2.625 0.872
H 5.230 2.428 0.235
H 0.286 -0.222 2.228
H -2.974 0.708 3.051
H -1.943 3.054 3.381
H -2.380 4.513 2.471
C 0.417 -0.602 1.214
H 0.143 -3.799 -0.812
H -4.654 1.241 3.210
H 2.222 -2.246 0.085
C -1.360 -2.822 -1.763
C 3.354 1.564 -0.151
C 0.980 -2.471 -2.176
C 1.819 -0.242 0.710
C 2.325 -1.247 -0.334
H 1.354 1.255 -0.678
C -3.848 1.055 2.498
N -1.809 -4.177 -2.066
P -3.567 2.606 1.564
H -1.181 -0.860 -2.644
H 3.995 2.577 1.595
N -0.018 -2.867 -1.167
Cl 2.892 -0.496 2.163
H 3.387 -1.058 -0.500
H 0.661 -1.514 -4.107
H 1.883 3.144 1.208
H 0.183 -3.215 -4.035
H 1.300 1.859 2.240
H -3.522 3.819 3.628
O -2.297 2.200 0.583
H 0.316 -1.684 1.247
H -0.122 2.966 -0.080
C -2.759 3.581 2.886
C 1.671 -1.190 -1.708

### C=C[C@@H]1CN[C@@H](OP(C)C)SC[C@@]1(Cl)CC(=O)[C@H]1CC[C@H](N)N1, C15H27ClN3O2PS

Frequencies (harmonic, cm-1): 16, 23, 31, 38, 45, 46, 59, 78, 106, 109, 129, 136, 153, 171, 176, 187, 215, 225, 234, 249, 255, 266, 271, 281, 283, 296, 329, 337, 348, 368, 394, 409, 413, 446, 471, 501, 519, 548, 607, 639, 659, 676, 691, 720, 724, 735, 750, 765, 776, 794, 799, 822, 828, 829, 869, 870, 875, 901, 902, 926, 932, 940, 945, 956, 961, 971, 979, 1013, 1023, 1030, 1039, 1054, 1068, 1095, 1104, 1134, 1152, 1166, 1188, 1198, 1201, 1216, 1229, 1243, 1256, 1268, 1279, 1285, 1290, 1307, 1307, 1324, 1328, 1330, 1341, 1347, 1367, 1377, 1390, 1398, 1406, 1423, 1454, 1458, 1464, 1466, 1467, 1472, 1484, 1484, 1493, 1494, 1499, 1510, 1637, 1688, 1754, 3014, 3027, 3032, 3048, 3053, 3055, 3056, 3058, 3066, 3074, 3092, 3107, 3108, 3114, 3115, 3119, 3122, 3134, 3136, 3137, 3140, 3150, 3236, 3501, 3509, 3596, 3605
Zero-point energy: 1103 kJ/mol
Entropy at 298.15 K (vibrations below 60 cm^-1 counted as 60): 721.1 J/(mol K)
Rotational constants (GHz): 0.343, 0.101, 0.091

50
C=C[C@@H]1CN[C@@H](OP(C)C)SC[C@@]1(Cl)CC(=O)[C@H]1CC[C@H](N)N1
C -1.850 -3.262 1.704
O 3.627 0.815 -1.412
H 5.924 0.561 -0.039
C -1.236 2.401 -1.920
H 2.768 1.189 -3.247
O -1.607 0.081 1.668
C -0.628 -1.030 -0.201
C -2.597 -2.026 1.135
P 4.679 2.112 -1.448
H 6.500 0.542 -1.721
C -0.666 1.432 -0.918
C 2.478 0.961 -2.220
C 4.275 2.914 0.144
H 5.056 3.637 0.382
H -0.784 -3.253 1.479
C -2.147 -3.179 3.199
C -0.824 -0.035 -1.350
H 4.209 2.178 0.946
H 3.329 3.444 0.055
H 0.758 2.749 -0.046
H -0.681 -2.038 -0.614
C -1.623 -0.885 0.932
H 6.939 1.884 -0.658
S 1.785 -0.743 -2.166
H -2.050 -4.141 3.701
H -1.486 -2.460 3.686
N 1.638 2.008 -1.772
H -2.044 3.762 -0.529
C 6.148 1.177 -0.910
H -0.324 -1.383 -2.939
C -3.574 -2.638 3.205
H -3.414 -0.751 2.463
H -3.027 -2.260 0.159
C -1.868 3.520 -1.570
Cl -2.542 -0.249 -1.926
C 0.796 1.814 -0.606
N -3.629 -1.677 2.109
H 1.275 1.076 0.036
H -0.039 0.297 -3.350
H -3.817 -2.115 4.135
H -2.235 4.214 -2.311
H -1.218 1.551 0.014
N -4.498 -3.724 2.896
H -1.101 2.186 -2.974
C 0.048 -0.436 -2.548
H -5.405 -3.331 2.684
H 1.195 2.515 -2.520
H -2.283 -4.167 1.286
H 0.373 -0.892 0.207
H -4.601 -4.343 3.689

### C=C[C@@H]1CN[C@@H](OP(C)C)SC[C@]1(Cl)CC(=O)[C@@H]1CC[C@@H](N)N1, C15H27ClN3O2PS

Frequencies (harmonic, cm-1): 12, 17, 25, 37, 44, 50, 67, 73, 91, 91, 113, 150, 158, 182, 185, 195, 196, 215, 223, 232, 244, 256, 269, 287, 306, 316, 331, 346, 361, 381, 395, 423, 437, 454, 473, 482, 496, 546, 577, 595, 616, 644, 674, 699, 704, 716, 725, 752, 758, 804, 814, 818, 830, 843, 857, 870, 881, 897, 899, 921, 939, 942, 959, 960, 972, 973, 1007, 1016, 1036, 1040, 1054, 1077, 1102, 1107, 1122, 1125, 1146, 1165, 1177, 1188, 1199, 1232, 1242, 1256, 1265, 1277, 1283, 1302, 1310, 1312, 1324, 1325, 1325, 1330, 1334, 1341, 1344, 1373, 1378, 1402, 1405, 1415, 1421, 1454, 1457, 1460, 1465, 1466, 1467, 1484, 1496, 1497, 1504, 1518, 1653, 1687, 1771, 2958, 3000, 3025, 3028, 3031, 3049, 3053, 3055, 3068, 3071, 3084, 3099, 3104, 3107, 3116, 3121, 3135, 3136, 3137, 3152, 3162, 3169, 3239, 3490, 3511, 3557, 3598
Zero-point energy: 1102 kJ/mol
Entropy at 298.15 K (vibrations below 60 cm^-1 counted as 60): 723.1 J/(mol K)
Rotational constants (GHz): 0.250, 0.138, 0.114

50
C=C[C@@H]1CN[C@@H](OP(C)C)SC[C@]1(Cl)CC(=O)[C@@H]1CC[C@@H](N)N1
H 2.178 2.766 -2.353
H -1.579 -0.627 -4.265
N -0.247 -2.621 -3.854
C -1.134 -2.010 -2.887
C -3.458 -1.534 -2.422
H 0.814 3.184 0.988
P 2.004 -1.809 3.694
C -0.594 1.803 0.209
C 2.000 -0.201 1.625
H -2.746 -3.017 -3.860
C -2.513 -2.671 -2.852
H -0.158 0.546 -1.477
H -0.155 1.301 2.272
H -0.065 4.341 -0.977
C 0.460 -1.614 4.648
H -3.099 0.555 -3.040
H 0.691 -2.258 -3.747
C 3.195 -1.527 5.045
N 2.385 1.136 1.309
H 2.817 2.343 -0.309
H 4.206 -1.494 4.644
H 3.130 -2.357 5.750
H -4.321 -1.467 -3.080
H 2.155 1.735 2.089
H -0.202 -3.619 -3.706
C 1.429 3.526 -2.179
H -0.389 -1.616 3.968
H 1.305 4.273 -2.949
H 0.469 -0.686 5.221
C -0.582 0.825 1.388
H 2.651 -0.931 1.138
H -3.824 -1.653 -1.405
C -2.587 -0.261 -2.526
H -1.602 0.533 1.612
H 0.360 -2.458 5.332
C -2.221 0.303 -1.147
O -2.918 0.087 -0.182
O 2.115 -0.286 3.022
H -2.550 -3.525 -2.177
N -1.376 -0.618 -3.271
H -1.097 1.938 -1.878
C 0.738 2.586 0.072
Cl -1.866 3.036 0.637
C 2.000 1.706 0.029
S 0.316 -0.704 1.045
H 2.983 -0.594 5.568
C 0.678 3.559 -1.078
H -0.721 -1.987 -1.869
C -0.981 1.165 -1.117
H 1.905 0.900 -0.698